Isomers, computed (isolated molecules, 298.15 K):

C7H7NOS (±1.9 kJ/mol)

isomer,ΔH relative to the lowest isomer listed (kJ/mol)
N#CCSCc1ccco1,55.3
c1csc(C2=NCCO2)c1,6.3
O=C1NC[C@@H]1c1cccs1,7.2
O=C1C[C@@H](c2cccs2)N1,0.0
N#CCOCc1cccs1,62.1

C9H7NO3 (±2 kJ/mol)

isomer,ΔH relative to the lowest isomer listed (kJ/mol)
O=C1C[C@@H]1c1ccc([N+](=O)[O-])cc1,311.2
N#CC(=O)CCC(=O)c1ccco1,21.0
N#CCC(=O)CC(=O)c1ccco1,0.0

C14H20N2O2 (±1.2 kJ/mol)

isomer,ΔH relative to the lowest isomer listed (kJ/mol)
C=C[C@@H]1CCCCC[C@H]1NC(=O)Nc1ccco1,0.0
C=C[C@@H]1CCCCC[C@@H]1NC(=O)Nc1ccco1,6.5

C13H18N2O (±3 kJ/mol)

isomer,ΔH relative to the lowest isomer listed (kJ/mol)
CC(=O)Nc1cccc(/C=C/CN(C)C)c1,82.6
N[C@@H](C(=O)NCCc1ccccc1)C1CC1,70.0
CC(C)(C)CC(=O)/N=C/c1ccc(N)cc1,19.0
C=C(C)C/N=C(\Cc1ccc(N)cc1)OC,128.5
NC[C@@H]1CCN(Cc2ccccc2)C(=O)C1,0.0
C=C(C)CC(=O)N(C)Cc1ccc(N)cc1,53.9

C15H20N2O6 (±1.4 kJ/mol)

isomer,ΔH relative to the lowest isomer listed (kJ/mol)
CN(O)[C@@H]1C[C@@H]([C@@H](O)c2ccco2)[C@H](O[C@H](O)c2cc[nH]c2)O1,0.0
CN(O)[C@@H]1C[C@@H]([C@@H](O)c2ccco2)[C@H](O[C@@H](O)c2cc[nH]c2)O1,5.7
CN(O)[C@@H]1C[C@@H]([C@@H](O)c2ccco2)[C@@H](O[C@@H](O)c2cc[nH]c2)O1,3.3
CN(O)[C@@H]1C[C@@H]([C@@H](O)c2ccco2)[C@@H](O[C@H](O)c2cc[nH]c2)O1,5.7

C10H14O (±2 kJ/mol)

isomer,ΔH relative to the lowest isomer listed (kJ/mol)
CCOCc1ccc(C)cc1,11.1
CC(C)COc1ccccc1,0.0
C=C/C=C/OCC(=C)CC=C,234.5
CC(=O)CC1=C[C@@H]2CC[C@H]1C2,45.3
CC(=O)CC#CCC1CCC1,210.8
C#CC/C=C/CO[C@@H](C)C=C,305.6
CO[C@H]1C=C[C@H](C2CC2)C=C1,203.1
C#CCC(=O)/C=C/CC(C)C,193.7